Calculated bonds broken and formed (isolated molecules, 298.15 K, bond dissociation enthalpies in kJ/mol, from a machine-learned potential, ±2 kJ/mol):

Fc1cccc(NCBr)c1 + Br -> BrCNc1cccc(Br)c1 + F; broken C-F in Fc1cccc(NCBr)c1 529.7, Br-H in Br 364.7; formed C-Br in BrCNc1cccc(Br)c1 343.4, F-H in F 570.3; ΔH 894.4 - 913.7 = -19.3 kJ/mol